## Heats of reaction, calculated (isolated molecules, 298.15 K, ±0.02 eV)

reaction	reaction enthalpy (eV)
NC(=O)CP(=O)(O)O + chlorine, ClCl → NC(=O)C(Cl)P(=O)(O)O + hydrogen chloride, Cl	-1.046
NC(=O)CP(=O)(O)O + water, O → ammonia, N + O=C(O)CP(=O)(O)O	0.153
NCCP(=O)(O)O + methane, C → ethylamine, CCN + methylphosphonic acid, CP(=O)(O)O	0.243
NCCP(=O)(O)O + methane, C → CCP(=O)(O)O + methylamine, CN	0.378
O=P(O)(O)CB(O)O + chlorine, ClCl → O=P(O)(O)C(Cl)B(O)O + hydrogen chloride, Cl	-0.931
O=P(O)(O)CBr + ammonia, N → NCP(=O)(O)O + hydrogen bromide, Br	0.093
O=P(O)(O)CBr + chlorine, ClCl → O=P(O)(O)C(Cl)Br + hydrogen chloride, Cl	-0.953